Molecules relaxed and distorted, calculated positions (Å). Atoms in the order of the SMILES, hydrogens last

## N/C=N/OC(=O)CCc1ccccc1

4.931 eV higher:
atom x y z
N1 -1.101 0.915 3.523
C2 -0.548 0.993 2.355
N3 -0.370 2.157 1.586
O4 0.390 1.888 0.671
C5 -0.167 2.055 -0.531
O6 -1.347 2.518 -0.836
C7 0.789 1.841 -1.657
C8 0.363 0.430 -2.421
C9 0.346 -0.658 -1.369
C10 -0.968 -1.008 -0.984
C11 -1.039 -2.012 0.119
C12 0.018 -2.633 0.588
C13 1.348 -2.435 0.012
C14 1.446 -1.356 -0.974
H15 -1.539 0.053 3.707
H16 -1.674 1.695 3.743
H17 0.104 0.098 2.066
H18 0.858 2.493 -2.477
H19 1.941 1.540 -1.293
H20 1.148 0.218 -3.158
H21 -0.544 0.641 -2.875
H22 -1.846 -0.441 -1.102
H23 -2.072 -2.302 0.640
H24 0.010 -3.337 1.446
H25 2.112 -2.699 0.448
H26 2.290 -1.061 -1.340

Relaxed:
atom x y z
N1 -1.136 0.959 3.539
C2 -0.478 1.026 2.342
N3 -0.415 2.128 1.694
O4 0.472 1.909 0.586
C5 -0.126 2.106 -0.610
O6 -1.274 2.412 -0.770
C7 0.846 1.778 -1.716
C8 0.412 0.461 -2.379
C9 0.283 -0.652 -1.372
C10 -0.963 -0.987 -0.844
C11 -1.078 -1.969 0.137
C12 0.055 -2.623 0.607
C13 1.304 -2.293 0.087
C14 1.414 -1.315 -0.894
H15 -1.504 0.059 3.783
H16 -1.747 1.734 3.740
H17 0.017 0.122 1.999
H18 0.824 2.586 -2.444
H19 1.851 1.688 -1.309
H20 1.143 0.196 -3.143
H21 -0.546 0.619 -2.874
H22 -1.845 -0.469 -1.196
H23 -2.053 -2.223 0.529
H24 -0.033 -3.392 1.362
H25 2.189 -2.801 0.443
H26 2.388 -1.063 -1.295

## C=CO[C@@H](/C=C\c1ccccc1)C(F)(F)F

Relaxed:
atom x y z
C1 0.018 -1.232 2.273
C2 -1.014 -0.575 2.798
O3 -1.725 0.450 2.253
C4 -1.310 0.900 0.976
C5 -1.885 0.032 -0.101
C6 -1.204 -0.588 -1.071
C7 0.243 -0.511 -1.331
C8 0.940 -1.695 -1.595
C9 2.312 -1.678 -1.807
C10 3.008 -0.473 -1.778
C11 2.320 0.713 -1.549
C12 0.946 0.696 -1.330
C13 -1.830 2.328 0.885
F14 -1.336 3.089 1.860
F15 -3.158 2.386 0.955
F16 -1.460 2.878 -0.280
H17 0.473 -2.009 2.866
H18 0.426 -1.040 1.293
H19 -1.409 -0.807 3.776
H20 -0.223 0.958 0.924
H21 -2.949 -0.143 -0.007
H22 -1.760 -1.265 -1.709
H23 0.401 -2.633 -1.618
H24 2.837 -2.604 -1.997
H25 4.075 -0.457 -1.946
H26 2.850 1.655 -1.549
H27 0.414 1.626 -1.191

9.048 eV higher:
atom x y z
C1 -0.030 -1.324 2.319
C2 -0.957 -0.655 2.665
O3 -1.760 0.557 2.170
C4 -1.242 0.791 0.995
C5 -1.933 0.009 -0.208
C6 -1.249 -0.557 -1.215
C7 0.273 -0.523 -1.353
C8 0.957 -1.714 -1.605
C9 2.384 -1.672 -1.724
C10 3.093 -0.443 -1.749
C11 2.388 0.720 -1.543
C12 0.857 0.774 -1.257
C13 -1.887 2.545 0.876
F14 -1.393 3.156 1.828
F15 -3.114 2.394 1.064
F16 -1.468 2.987 -0.261
H17 0.713 -2.051 2.884
H18 0.350 -1.158 1.251
H19 -1.438 -0.935 3.855
H20 -0.212 0.907 0.832
H21 -2.808 -0.150 0.000
H22 -1.673 -1.318 -1.782
H23 0.396 -2.613 -1.502
H24 2.789 -2.550 -1.855
H25 4.048 -0.589 -1.893
H26 3.021 1.708 -1.534
H27 0.535 1.516 -1.141

## COC(=O)[C@@H](C[S@](C)=O)N=O

Relaxed:
atom x y z
C1 3.686 0.707 0.793
O2 2.541 -0.155 0.700
C3 1.503 0.373 0.058
O4 1.466 1.487 -0.397
C5 0.366 -0.625 -0.060
C6 -0.942 0.043 -0.397
S7 -2.308 -1.080 0.000
C8 -3.603 0.133 -0.259
O9 -2.209 -1.309 1.463
N10 0.840 -1.650 -1.080
O11 0.101 -1.764 -2.018
H12 3.428 1.610 1.338
H13 4.034 0.971 -0.201
H14 4.434 0.134 1.325
H15 0.306 -1.190 0.873
H16 -1.070 0.930 0.223
H17 -0.994 0.317 -1.450
H18 -3.596 0.454 -1.299
H19 -4.546 -0.356 -0.026
H20 -3.437 0.970 0.416

0.299 eV higher:
atom x y z
C1 3.682 0.706 0.797
O2 2.528 -0.170 0.701
C3 1.542 0.343 0.015
O4 1.494 1.492 -0.407
C5 0.417 -0.619 -0.075
C6 -0.907 0.022 -0.418
S7 -2.332 -1.073 0.030
C8 -3.604 0.127 -0.269
O9 -2.196 -1.316 1.472
N10 0.890 -1.652 -1.114
O11 0.101 -1.762 -2.031
H12 3.441 1.589 1.305
H13 4.028 0.976 -0.177
H14 4.423 0.143 1.344
H15 0.300 -1.194 0.892
H16 -1.089 0.932 0.231
H17 -1.023 0.301 -1.451
H18 -3.620 0.457 -1.286
H19 -4.543 -0.360 -0.024
H20 -3.406 0.994 0.432

## COC(=O)CN(C=O)Cc1ccc(C#N)cc1

Relaxed:
atom x y z
C1 3.398 -2.186 2.297
O2 2.027 -1.784 2.175
C3 1.852 -0.537 1.732
O4 2.744 0.212 1.429
C5 0.374 -0.210 1.649
N6 0.145 1.141 1.217
C7 0.006 2.111 2.163
O8 -0.030 1.907 3.357
C9 0.346 1.469 -0.178
C10 -0.653 0.792 -1.085
C11 -0.237 0.243 -2.295
C12 -1.147 -0.363 -3.150
C13 -2.492 -0.427 -2.790
C14 -3.439 -1.061 -3.662
N15 -4.202 -1.573 -4.366
C16 -2.920 0.117 -1.576
C17 -2.001 0.722 -0.733
H18 3.893 -2.128 1.332
H19 3.370 -3.208 2.655
H20 3.914 -1.543 3.003
H21 -0.063 -0.341 2.637
H22 -0.102 -0.914 0.966
H23 -0.094 3.113 1.724
H24 0.253 2.553 -0.273
H25 1.361 1.206 -0.478
H26 0.809 0.285 -2.570
H27 -0.823 -0.791 -4.087
H28 -3.964 0.060 -1.304
H29 -2.328 1.135 0.212

10.023 eV higher:
atom x y z
C1 3.485 -2.081 2.274
O2 2.045 -1.758 2.161
C3 1.870 -0.423 1.698
O4 2.698 0.310 1.340
C5 0.335 -0.135 1.702
N6 0.321 1.203 1.212
C7 -0.128 2.171 2.155
O8 0.005 1.858 3.383
C9 0.318 1.325 -0.165
C10 -0.715 0.883 -1.102
C11 -0.099 0.224 -2.349
C12 -1.242 -0.342 -3.266
C13 -2.463 -0.401 -2.784
C14 -3.403 -1.046 -3.933
N15 -4.176 -1.485 -4.335
C16 -2.884 0.121 -1.656
C17 -2.019 0.822 -0.906
H18 3.839 -2.002 1.296
H19 3.349 -3.148 2.506
H20 3.839 -1.377 3.019
H21 -0.104 -0.368 2.679
H22 -0.194 -0.833 0.953
H23 0.007 3.116 1.813
H24 0.373 2.483 -0.225
H25 1.339 1.153 -0.624
H26 0.734 0.304 -2.473
H27 -0.948 -0.767 -4.032
H28 -3.964 0.010 -1.290
H29 -2.434 1.128 0.215

## C#CC[C@@H](C=C)OC/C=C/c1ccncc1

0.399 eV higher:
atom x y z
C1 -2.018 -2.794 -3.411
C2 -1.504 -1.704 -3.465
C3 -0.839 -0.388 -3.418
C4 0.048 -0.238 -2.239
C5 1.203 -1.150 -2.218
C6 1.457 -2.088 -1.350
O7 0.509 1.147 -2.314
C8 1.255 1.573 -1.172
C9 0.451 1.572 0.126
C10 0.785 0.832 1.199
C11 0.062 0.813 2.465
C12 0.347 -0.203 3.378
C13 -0.381 -0.213 4.589
N14 -1.354 0.605 4.900
C15 -1.606 1.573 4.005
C16 -0.957 1.717 2.808
H17 -2.458 -3.756 -3.406
H18 -0.181 -0.241 -4.352
H19 -1.609 0.405 -3.430
H20 -0.534 -0.412 -1.345
H21 1.905 -1.024 -3.106
H22 0.797 -2.186 -0.495
H23 2.323 -2.754 -1.362
H24 1.549 2.588 -1.414
H25 2.127 0.932 -1.050
H26 -0.499 2.181 0.086
H27 1.670 0.246 1.099
H28 1.149 -0.900 3.165
H29 -0.103 -0.976 5.294
H30 -2.424 2.265 4.265
H31 -1.263 2.535 2.136

Relaxed:
atom x y z
C1 -2.000 -2.798 -3.438
C2 -1.478 -1.713 -3.455
C3 -0.837 -0.402 -3.441
C4 0.066 -0.212 -2.224
C5 1.242 -1.140 -2.246
C6 1.456 -2.080 -1.329
O7 0.476 1.150 -2.288
C8 1.235 1.574 -1.164
C9 0.433 1.577 0.098
C10 0.776 0.863 1.175
C11 0.048 0.814 2.447
C12 0.360 -0.170 3.383
C13 -0.340 -0.225 4.581
N14 -1.315 0.624 4.910
C15 -1.607 1.573 4.014
C16 -0.968 1.710 2.791
H17 -2.461 -3.754 -3.433
H18 -0.242 -0.264 -4.345
H19 -1.593 0.383 -3.427
H20 -0.516 -0.390 -1.314
H21 1.926 -1.012 -3.079
H22 0.775 -2.210 -0.498
H23 2.301 -2.750 -1.392
H24 1.558 2.584 -1.414
H25 2.124 0.949 -1.039
H26 -0.468 2.181 0.093
H27 1.662 0.239 1.117
H28 1.142 -0.890 3.180
H29 -0.106 -0.988 5.313
H30 -2.392 2.262 4.293
H31 -1.252 2.515 2.129